Calculated conformers (gas phase, atoms numbered as in the SMILES, hydrogens last, from a machine-learned potential, ±0.1 kcal/mol)

C=C/C=C(/C(=O)C(C)=O)[Si](C)(C)C:

conformer: shape | relative energy (kcal/mol)
1: C1-C2-C3-C4 -180°; C3-C4-C5-O6 -42°; C4-C5-C7-C8 169°; C3-C4-Si10-C11 51° | 0.00
2: C1-C2-C3-C4 180°; C3-C4-C5-O6 -156°; C4-C5-C7-C8 123°; C3-C4-Si10-C11 67° | 1.47

C=C/C=C(/C(=O)C(C)=O)c1ccncc1:

1: C1-C2-C3-C4 -179°; C3-C4-C5-O6 173°; C4-C5-C7-C8 143°; C3-C4-C10-C11 91° | 0.00
2: C1-C2-C3-C4 178°; C3-C4-C5-O6 -19°; C4-C5-C7-C8 149°; C3-C4-C10-C11 122° | 0.12
3: C1-C2-C3-C4 33°; C3-C4-C5-O6 -175°; C4-C5-C7-C8 -139°; C3-C4-C10-C11 62° | 3.62
4: C1-C2-C3-C4 32°; C3-C4-C5-O6 22°; C4-C5-C7-C8 -148°; C3-C4-C10-C11 64° | 4.09